# Enthalpies of isomers (computed, isolated molecules, 298.15 K, from a machine-learned potential, ±0.9 kJ/mol)

## C10H13NO

isomer	ΔH relative to the lowest isomer listed (kJ/mol)
CO/C(C)=N/Cc1ccccc1	0.0
CO/C(C)=N\Cc1ccccc1	16.8

## C7H11NO2

isomer	ΔH relative to the lowest isomer listed (kJ/mol)
C/C(=C\C1CCC1)[N+](=O)[O-]	0.0
C/C(=C/C1CCC1)[N+](=O)[O-]	8.1

## C12H20Cl2N4O3S

isomer	ΔH relative to the lowest isomer listed (kJ/mol)
NS(=O)(=O)c1c[nH]cc1NC[C@H]1CNC[C@@](Cl)(CCO)[C@H]1Cl	0.0
NS(=O)(=O)c1c[nH]cc1NC[C@H]1CNC[C@](Cl)(CCO)[C@@H]1Cl	6.3
NS(=O)(=O)c1c[nH]cc1NC[C@H]1CNC[C@](Cl)(CCO)[C@H]1Cl	6.7
NS(=O)(=O)c1c[nH]cc1NC[C@H]1CNC[C@@](Cl)(CCO)[C@@H]1Cl	11.0